**Bonds broken and formed (computed, gas phase, 298.15 K, bond dissociation enthalpies in kcal/mol, ±0.5 kcal/mol)**

C=CCCCCOO + F (hydrogen fluoride) → C=CF + CCCCOO
Broken: C-C in C=CCCCCOO 100.2, F-H in F (hydrogen fluoride) 136.3
Formed: C-F in C=CF 124.1, C-H in CCCCOO 101.7
ΔH = 236.5 - 225.8 = 10.7 kcal/mol

COC(=O)CCCCCC1CC1 + OO (hydrogen peroxide) → COC(=O)O + OCCCCCC1CC1
Broken: C-C in COC(=O)CCCCCC1CC1 94.1, O-O in OO (hydrogen peroxide) 50.1
Formed: C-O in COC(=O)O 111.9, C-O in OCCCCCC1CC1 93.8
ΔH = 144.2 - 205.7 = -61.5 kcal/mol